# Torsional energies, calculated (isolated molecules, the rest relaxed at each angle, atoms numbered as in the SMILES, hydrogens last, machine-learned potential, ±0.1 kcal/mol)

## O=[N+]([O-])/C=C/CBr

C4-C5-C6-Br7 angle (degrees): energy (kcal/mol)
- 0: 0.4
- 30: 1.3
- 60: 2.4
- 90: 0.8
- 120: 0.0
- 150: 1.5
- 180: 3.1
- 210: 1.5
- 240: 0.0
- 270: 0.8
- 300: 2.4
- 330: 1.3

## CC#CCC=C=O

C3-C4-C5-C6 angle (degrees): energy (kcal/mol)
- 0: 0.0
- 30: 0.8
- 60: 1.9
- 90: 1.2
- 120: 0.7
- 150: 1.4
- 180: 2.3
- 210: 1.4
- 240: 0.7
- 270: 1.2
- 300: 1.9
- 330: 0.8